Distorted molecules, computed forces (eV/Å, ±0.009) and positions (Å). Atoms in the order of the SMILES, hydrogens last

COCNC(=S)Nc1ccc(N)cc1

Energy above the relaxed shape: 0.697 eV

atom  Fx (eV/Å)  Fy (eV/Å)  Fz (eV/Å)  x (Å)   y (Å)   z (Å)
C1    -1.044     1.759      0.992      2.152   -0.379  -3.283
O2    1.201      -0.907     2.178      2.309   -1.291  -2.258
C3    -0.465     0.533      -1.718     2.754   -0.701  -0.998
N4    -1.201     0.224      0.761      1.688   0.035   -0.395
C5    4.402      -2.093     -1.833     1.498   1.402   -0.343
S6    -0.442     -0.078     0.100      2.679   2.470   -0.911
N7    -3.225     2.900      1.654      0.421   1.796   0.223
C8    -0.439     -0.344     1.502      -0.611  0.980   0.749
C9    3.013      2.123      -0.203     -0.694  0.635   2.119
C10   -2.179     -1.274     -1.398     -1.633  -0.147  2.653
C11   -0.435     -0.156     0.578      -2.630  -0.680  1.773
N12   0.120      1.287      -1.776     -3.653  -1.465  2.304
C13   -0.362     -0.385     0.701      -2.632  -0.342  0.413
C14   -0.579     -0.142     -3.568     -1.619  0.502   -0.027
H15   0.603      -0.243     -0.653     1.338   0.329   -2.973
H16   -0.254     -0.429     -0.986     1.841   -0.933  -4.127
H17   0.187      0.018      -0.080     3.048   0.202   -3.482
H18   -0.157     -0.209     -0.051     3.074   -1.512  -0.359
H19   -0.074     -0.167     -0.016     3.571   0.007   -1.172
H20   0.532      0.162      -0.246     0.898   -0.511  -0.043
H21   0.031      -1.413     0.002      0.336   2.836   0.265
H22   -0.277     -0.207     -0.304     0.076   1.054   2.782
H23   -0.058     -0.202     0.753      -1.649  -0.367  3.689
H24   0.331      -0.943     1.724      -3.471  -1.876  3.159
H25   -0.147     -0.206     -0.080     -4.128  -2.051  1.649
H26   0.969      0.554      0.595      -3.435  -0.747  -0.253
H27   -0.052     -0.162     1.369      -1.590  0.736   -1.134

N[C@H](CO)C(=O)NC[C@@H]1CO1

Energy above the relaxed shape: 0.260 eV

atom  Fx (eV/Å)  Fy (eV/Å)  Fz (eV/Å)  x (Å)   y (Å)   z (Å)
N1    -1.918     1.362      -0.985     0.996   -1.748  1.246
C2    0.706      -0.559     0.711      0.498   -1.891  -0.129
C3    -0.372     0.138      -1.044     1.621   -2.179  -1.105
O4    0.795      -0.810     0.622      1.122   -2.523  -2.393
C5    -0.343     0.100      0.715      -0.296  -0.698  -0.584
O6    0.007      0.193      -1.099     -0.479  -0.447  -1.758
N7    0.070      0.075      1.985      -0.845  0.018   0.398
C8    -0.096     0.480      -1.312     -1.644  1.191   0.188
C9    -1.512     -0.120     1.414      -0.787  2.453   0.093
C10   0.680      -0.288     -1.839     -0.598  3.324   1.285
O11   0.189      0.071      -0.128     -1.533  3.662   0.258
H12   1.216      0.892      0.061      1.780   -1.159  1.265
H13   0.399      -1.873     0.654      1.235   -2.588  1.666
H14   -0.127     -0.212     -0.098     -0.191  -2.729  -0.135
H15   0.137      -0.038     0.269      2.258   -1.293  -1.206
H16   0.214      -0.168     -0.009     2.199   -3.012  -0.733
H17   -0.603     0.662      -0.334     0.505   -1.830  -2.593
H18   -0.046     0.032      -0.851     -0.589  -0.239  1.359
H19   0.350      0.329      0.433      -2.184  1.027   -0.767
H20   0.057      -0.144     0.355      -2.403  1.325   0.949
H21   0.911      0.186      -0.786     -0.098  2.443   -0.702
H22   -0.377     -0.107     0.121      0.299   3.945   1.330
H23   -0.339     -0.201     1.146      -1.053  3.004   2.177

COc1ccc(C=C=CC[S@](C)=O)cc1

Energy above the relaxed shape: 11.748 eV

atom  Fx (eV/Å)  Fy (eV/Å)  Fz (eV/Å)  x (Å)   y (Å)   z (Å)
C1    -4.422     24.280     -5.563     0.174   -1.031  -5.366
O2    -2.594     -1.518     -5.788     -0.669  -0.347  -3.994
C3    6.513      -0.737     2.528      -0.109  -0.089  -2.894
C4    -4.613     4.865      6.703      1.358   -0.467  -2.768
C5    -6.519     -1.406     -2.488     1.949   -0.021  -1.483
C6    1.622      1.678      3.350      1.074   0.318   -0.428
C7    -1.385     0.363      -4.348     1.814   0.568   1.028
C8    1.294      -1.894     0.926      1.111   1.155   1.981
C9    -1.919     1.108      0.801      0.535   1.223   3.160
C10   -7.561     25.058     7.001      0.084   -0.199  4.064
S11   -0.412     -1.348     -1.675     -1.710  -0.247  4.289
C12   -1.427     -2.046     7.631      -1.973  -0.809  2.506
O13   0.668      -0.045     -0.375     -2.335  1.071   4.535
C14   2.620      -0.277     -1.683     -0.297  0.676   -0.547
C15   -0.013     -1.660     -0.861     -0.788  0.543   -1.819
H16   -1.051     -3.526     1.032      0.899   -0.022  -5.593
H17   -1.982     -0.785     -1.084     -0.474  -0.881  -6.151
H18   6.621      -18.637    8.837      0.397   -1.720  -4.997
H19   2.403      -1.768     -3.344     1.849   -0.882  -3.510
H20   4.167      -0.698     0.819      2.894   -0.214  -1.270
H21   -0.487     0.183      1.137      2.895   0.494   0.815
H22   0.826      -3.828     0.341      0.133   2.403   3.376
H23   8.022      -18.677    -3.944     0.379   -0.952  3.927
H24   0.468      -1.570     -3.466     0.237   0.241   5.291
H25   3.279      6.250      -5.992     -1.637  -0.224  1.880
H26   1.724      -3.311     -0.062     -1.517  -1.698  2.419
H27   -4.133     -0.456     -0.517     -2.956  -0.941  2.461
H28   0.049      -0.377     0.807      -0.881  1.265   0.131
H29   -1.754     0.776      -0.725     -1.826  0.551   -1.884

N#C[C@H]([SiH3])Cc1ccc([N+](=O)[O-])cc1

Energy above the relaxed shape: 1.773 eV

atom  Fx (eV/Å)  Fy (eV/Å)  Fz (eV/Å)  x (Å)   y (Å)   z (Å)
N1    0.097      -3.969     -0.540     -0.725  -2.135  -2.351
C2    -0.035     1.229      -0.324     -0.799  -1.036  -2.113
C3    -0.162     3.146      -0.309     -0.743  0.343   -2.007
Si4   -1.762     -1.482     0.946      -0.811  1.260   -3.722
C5    -5.762     3.086      4.570      0.561   0.780   -1.284
C6    1.708      -1.664     -0.400     0.441   0.303   0.176
C7    -1.835     2.667      -0.976     -0.084  1.013   1.259
C8    3.549      -4.925     -2.818     -0.251  0.549   2.550
C9    -1.796     4.283      -1.120     0.371   -0.798  2.783
N10   4.871      -6.419     -4.447     0.262   -1.249  4.159
O11   -1.277     2.007      0.108      0.855   -2.381  4.347
O12   -3.006     3.404      4.405      -0.261  -0.621  4.949
C13   -1.028     -0.788     1.379      0.997   -1.461  1.736
C14   0.393      -0.032     0.297      0.973   -0.964  0.438
H15   0.619      0.160      0.131      -1.660  0.667   -1.478
H16   0.477      0.398      0.167      -2.057  0.767   -4.412
H17   0.026      0.644      0.063      -0.825  2.674   -3.459
H18   1.263      -0.217     -0.876     0.329   0.794   -4.394
H19   0.298      -0.680     -0.878     0.508   1.890   -1.122
H20   3.801      -1.446     -2.063     1.394   0.513   -1.735
H21   0.756      -1.425     0.576      -0.532  2.036   0.992
H22   -1.397     1.730      2.330      -0.649  1.066   3.312
H23   0.491      -0.085     -0.347     1.311   -2.457  2.003
H24   -0.288     0.380      0.128      1.437   -1.582  -0.334

COc1ccc([C@H]2C(=O)NC(=O)[C@@H]2C=O)cc1

Energy above the relaxed shape: 0.388 eV

atom  Fx (eV/Å)  Fy (eV/Å)  Fz (eV/Å)  x (Å)   y (Å)   z (Å)
C1    -0.010     0.019      -0.017     2.467   1.265   3.967
O2    -0.008     -0.007     -0.024     1.419   0.349   3.713
C3    -0.024     -0.018     0.023      1.065   0.166   2.415
C4    0.029      0.027      -0.001     0.030   -0.747  2.192
C5    -0.019     -0.009     0.030      -0.403  -1.003  0.905
C6    0.041      0.010      -0.028     0.180   -0.358  -0.189
C7    -0.054     -0.341     0.237      -0.327  -0.565  -1.590
C8    0.059      -0.060     0.022      -0.784  -1.987  -1.891
O9    -0.002     -0.017     -0.002     -0.218  -3.016  -1.640
N10   0.032      0.080      0.040      -2.002  -1.903  -2.558
C11   -0.092     0.095      -0.260     -2.511  -0.627  -2.676
O12   0.052      -0.044     0.076      -3.534  -0.318  -3.231
C13   0.728      -1.034     0.777      -1.532  0.301   -1.967
C14   -7.096     1.631      -0.802     -1.126  1.442   -2.802
O15   4.865      0.780      -0.783     -0.090  1.826   -3.122
C16   -0.019     -0.016     0.005      1.209   0.543   0.044
C17   -0.004     -0.001     -0.009     1.658   0.814   1.337
H18   0.012      -0.004     -0.005     3.393   0.947   3.486
H19   0.005      -0.009     0.004      2.205   2.268   3.625
H20   0.001      -0.002     0.020      2.602   1.273   5.042
H21   -0.004     -0.006     0.003      -0.411  -1.246  3.042
H22   0.001      -0.005     -0.005     -1.195  -1.725  0.752
H23   0.003      -0.012     0.008      0.481   -0.349  -2.293
H24   -0.015     -0.010     0.002      -2.479  -2.712  -2.923
H25   0.043      0.114      -0.087     -2.051  0.679   -1.081
H26   1.455      -1.170     0.777      -2.089  2.056   -3.202
H27   0.010      0.006      -0.003     1.669   1.052   -0.793
H28   0.010      0.005      0.002      2.461   1.520   1.480

CC(=O)N[C@H]1N[C@H]1O

Energy above the relaxed shape: 1.144 eV

atom  Fx (eV/Å)  Fy (eV/Å)  Fz (eV/Å)  x (Å)   y (Å)   z (Å)
C1    -0.978     0.545      -0.090     1.046   1.016   -2.095
C2    2.705      -5.324     -3.394     0.121   0.830   -0.877
O3    -1.935     3.211      2.648      -0.235  1.738   -0.247
N4    -3.717     8.653      4.269      -0.099  -0.553  -0.605
C5    0.416      0.469      1.137      -0.843  -0.939  0.506
N6    0.584      1.439      -0.321     -0.170  -1.769  1.490
C7    -0.125     -3.642     -1.249     -0.549  -0.325  1.842
O8    1.473      -1.440     2.194      0.494   0.475   2.009
H9    0.040      -0.327     0.154      0.600   1.787   -2.739
H10   0.004      -0.134     0.058      1.224   0.122   -2.680
H11   0.371      -0.037     0.252      1.977   1.438   -1.756
H12   4.179      -5.938     -4.982     0.320   -1.137  -1.109
H13   -1.343     -0.427     -0.267     -1.856  -1.129  0.316
H14   -0.610     -0.641     0.695      -0.850  -2.397  1.842
H15   -0.796     0.578      0.699      -1.345  -0.338  2.534
H16   -0.268     3.017      -1.803     0.284   1.192   1.491